Computed tautomeric equilibria (gas phase, 298.15 K, ±0.6 kcal/mol)

| tautomer A | tautomer B | ΔH (A to B) (kcal/mol) | ΔG (A to B) (kcal/mol) | B at equilibrium (%) |
| --- | --- | --- | --- | --- |
| OC(=CCc1ccccc1)OCBr | O=C(CCc1ccccc1)OCBr | -25.4 | -24.9 | >99 |